Computed geometry and vibrations of c1ccc2[nH]c(NCc3cnn[nH]3)nc2c1, C10H10N6 (isolated molecules, Å, at the energy minimum):

26
c1ccc2[nH]c(NCc3cnn[nH]3)nc2c1 C10H10N6
H -3.99 1.30 -0.73
H -3.51 3.63 -1.41
H -0.56 -2.55 0.82
C -2.99 1.70 -0.65
H -1.24 4.56 -1.23
H 2.03 -0.16 -0.49
C -2.71 3.01 -1.03
C -1.93 0.96 -0.16
H 0.64 3.18 -0.36
N 3.27 -1.50 -1.46
C -1.42 3.54 -0.92
C -0.36 2.77 -0.44
N -0.14 -1.73 1.24
H -2.60 -0.96 0.53
N 3.56 -2.75 -1.20
C 1.27 -1.89 1.57
C -0.54 -0.55 0.66
H 3.01 -4.12 0.34
N 2.44 -1.09 -0.49
H 1.36 -2.75 2.22
C 2.91 -3.13 -0.07
H 1.56 -1.01 2.14
N -1.84 -0.35 0.29
N 0.23 0.49 0.46
C 2.18 -2.06 0.40
C -0.63 1.47 -0.05

Harmonic vibrations (cm^-1): 38, 60, 81, 125, 159, 187, 255, 277, 322, 347, 382, 434, 435, 481, 530, 587, 595, 631, 655, 697, 709, 734, 753, 770, 772, 797, 849, 852, 861, 911, 942, 966, 985, 995, 1026, 1048, 1065, 1091, 1112, 1132, 1136, 1168, 1221, 1227, 1252, 1272, 1298, 1316, 1335, 1376, 1384, 1398, 1443, 1463, 1481, 1499, 1520, 1547, 1607, 1619, 1644, 1680, 3082, 3134, 3187, 3196, 3205, 3213, 3271, 3550, 3590, 3674
Zero-point energy: 536.1 kJ/mol
Entropy at 298.15 K (vibrations below 60 cm^-1 counted as 60): 461.2 J/(mol K)
Rotational constants (GHz): 1.335, 0.293, 0.259